## Bond dissociation enthalpy by substituent (calculated, gas phase, 298.15 K, machine-learned potential, ±2 kJ/mol)

substituent: molecule, product, bond dissociation enthalpy (kJ/mol)
vinyl: C=CCC(C)CC=O, [CH2]C=C + C[CH]CC=O, 307.6
ethynyl: C#CCC(C)CC=O, C#C[CH2] + C[CH]CC=O, 327.3
isopropenyl: C=C(C)CC(C)CC=O, [CH2]C(=C)C + C[CH]CC=O, 315.3
cyano: CC(CC#N)CC=O, C[CH]CC=O + [CH2]C#N, 348.4
acetamido: CC(=O)NCC(C)CC=O, [CH2]NC(C)=O + C[CH]CC=O, 349.6
4-methoxyphenyl: COc1ccc(CC(C)CC=O)cc1, [CH2]c1ccc(OC)cc1 + C[CH]CC=O, 319.2
formyl: CC(CC=O)CC=O, C[CH]CC=O + [CH2]C=O, 340.3
methylsulfonyl: CC(CC=O)CS(C)(=O)=O, C[CH]CC=O + [CH2]S(C)(=O)=O, 385.7
nitro: CC(CC=O)C[N+](=O)[O-], C[CH]CC=O + [CH2][N+](=O)[O-], 376.2
ethyl: CCCC(C)CC=O, [CH2]CC + C[CH]CC=O, 364.8
mercapto: CC(CS)CC=O, C[CH]CC=O + [CH2]S, 345.6
H: CC(C)CC=O, [CH3] + C[CH]CC=O, 369.8
silyl: CC(C[SiH3])CC=O, C[CH]CC=O + [CH2][SiH3], 354.4
hydroxymethyl: CC(CC=O)CCO, C[CH]CC=O + [CH2]CO, 375.9
cyclopropyl: CC(CC=O)CC1CC1, C[CH]CC=O + [CH2]C1CC1, 356.1
methylthio: CSCC(C)CC=O, [CH2]SC + C[CH]CC=O, 339.5
acetyl: CC(=O)CC(C)CC=O, [CH2]C(C)=O + C[CH]CC=O, 346.4
isopropyl: CC(C)CC(C)CC=O, [CH2]C(C)C + C[CH]CC=O, 365.1

4-methylphenyl: Cc1ccc(CC(CO)C(C)C)cc1, Cc1ccc(C[CH]C(C)C)cc1 + [CH2]O, 355.2
dimethylphosphino: CC(C)C(CO)CP(C)C, CC(C)[CH]CP(C)C + [CH2]O, 349.7
fluoro: CC(C)C(CO)CF, CC(C)[CH]CF + [CH2]O, 355.5
acetoxy: CC(=O)OCC(CO)C(C)C, CC(=O)OC[CH]C(C)C + [CH2]O, 366.1
dimethylamino: CC(C)C(CO)CN(C)C, CC(C)[CH]CN(C)C + [CH2]O, 360.7
H: CC(C)C(C)CO, C[CH]C(C)C + [CH2]O, 350.7
2-thienyl: CC(C)C(CO)Cc1cccs1, CC(C)[CH]Cc1cccs1 + [CH2]O, 354.2
4-cyanophenyl: CC(C)C(CO)Cc1ccc(C#N)cc1, CC(C)[CH]Cc1ccc(C#N)cc1 + [CH2]O, 352.1
acetamido: CC(=O)NCC(CO)C(C)C, CC(=O)NC[CH]C(C)C + [CH2]O, 370.3

acetyl: CC(=O)N1CCC(Br)CC1=O, CC(=O)N1[CH]CC(Br)CC1=O + [H], 394.5
cyclopropyl: O=C1CC(Br)CCN1C1CC1, O=C1CC(Br)C[CH]N1C1CC1 + [H], 383.2
methylsulfonyl: CS(=O)(=O)N1CCC(Br)CC1=O, CS(=O)(=O)N1[CH]CC(Br)CC1=O + [H], 393.6
vinyl: C=CN1CCC(Br)CC1=O, C=CN1[CH]CC(Br)CC1=O + [H], 389.6
acetoxy: CC(=O)ON1CCC(Br)CC1=O, CC(=O)ON1[CH]CC(Br)CC1=O + [H], 393.4
cyano: N#CN1CCC(Br)CC1=O, N#CN1[CH]CC(Br)CC1=O + [H], 397.6
methoxycarbonyl: COC(=O)N1CCC(Br)CC1=O, COC(=O)N1[CH]CC(Br)CC1=O + [H], 395.8
methyl: CN1CCC(Br)CC1=O, CN1[CH]CC(Br)CC1=O + [H], 381.9
carboxy: O=C(O)N1CCC(Br)CC1=O, O=C(O)N1[CH]CC(Br)CC1=O + [H], 396.2
hydroxymethyl: O=C1CC(Br)CCN1CO, O=C1CC(Br)C[CH]N1CO + [H], 383.5
nitro: O=C1CC(Br)CCN1[N+](=O)[O-], O=C1CC(Br)C[CH]N1[N+](=O)[O-] + [H], 401.7
formyl: O=CN1CCC(Br)CC1=O, O=CN1[CH]CC(Br)CC1=O + [H], 392.9
aminomethyl: NCN1CCC(Br)CC1=O, NCN1[CH]CC(Br)CC1=O + [H], 379.2
methylthio: CSN1CCC(Br)CC1=O, CSN1[CH]CC(Br)CC1=O + [H], 387.0
chloro: O=C1CC(Br)CCN1Cl, O=C1CC(Br)C[CH]N1Cl + [H], 391.6
ethyl: CCN1CCC(Br)CC1=O, CCN1[CH]CC(Br)CC1=O + [H], 380.0
amino: NN1CCC(Br)CC1=O, NN1[CH]CC(Br)CC1=O + [H], 383.6
fluoro: O=C1CC(Br)CCN1F, O=C1CC(Br)C[CH]N1F + [H], 398.2
isopropyl: CC(C)N1CCC(Br)CC1=O, CC(C)N1[CH]CC(Br)CC1=O + [H], 379.6
mercapto: O=C1CC(Br)CCN1S, O=C1CC(Br)C[CH]N1S + [H], 385.7
acetamido: CC(=O)NN1CCC(Br)CC1=O, CC(=O)NN1[CH]CC(Br)CC1=O + [H], 394.2
phenyl: O=C1CC(Br)CCN1c1ccccc1, O=C1CC(Br)C[CH]N1c1ccccc1 + [H], 381.0
tert-butyl: CC(C)(C)N1CCC(Br)CC1=O, CC(C)(C)N1[CH]CC(Br)CC1=O + [H], 379.3
benzyl: O=C1CC(Br)CCN1Cc1ccccc1, O=C1CC(Br)C[CH]N1Cc1ccccc1 + [H], 383.2
dimethylamino: CN(C)N1CCC(Br)CC1=O, CN(C)N1[CH]CC(Br)CC1=O + [H], 383.8
bromo: O=C1CC(Br)CCN1Br, O=C1CC(Br)C[CH]N1Br + [H], 389.8
carbamoyl: NC(=O)N1CCC(Br)CC1=O, NC(=O)N1[CH]CC(Br)CC1=O + [H], 393.8
ethynyl: C#CN1CCC(Br)CC1=O, C#CN1[CH]CC(Br)CC1=O + [H], 392.5
H: O=C1CC(Br)CCN1, O=C1CC(Br)C[CH]N1 + [H], 381.5
hydroxy: O=C1CC(Br)CCN1O, O=C1CC(Br)C[CH]N1O + [H], 384.9
trifluoromethyl: O=C1CC(Br)CCN1C(F)(F)F, O=C1CC(Br)C[CH]N1C(F)(F)F + [H], 394.4
methoxy: CON1CCC(Br)CC1=O, CON1[CH]CC(Br)CC1=O + [H], 387.3